Calculated heats of reaction (isolated molecules, 298.15 K, from a machine-learned potential, ±0.03 eV)

reaction,type,reaction enthalpy (eV)
CC1CCN([N+](=O)[O-])C1 + ClCl (chlorine) → CC1CN([N+](=O)[O-])CC1Cl + Cl (hydrogen chloride),chlorination of a saturated carbon,-1.261
CC1CCN([N+](=O)[O-])C1 + ClCl (chlorine) → CC1CC(Cl)N([N+](=O)[O-])C1 + Cl (hydrogen chloride),chlorination of a saturated carbon,-1.328
CC1CCNC1 + ClCl (chlorine) → CC1CCNC1Cl + Cl (hydrogen chloride),chlorination of a saturated carbon,-1.637
CC1CCNC1 + ClCl (chlorine) → ClCC1CCNC1 + Cl (hydrogen chloride),chlorination of a saturated carbon,-1.301
CCC1CCN(Br)C1 + ClCl (chlorine) → CCC1CC(Cl)N(Br)C1 + Cl (hydrogen chloride),chlorination of a saturated carbon,-1.442
CCC1CCN(Br)C1 + ClCl (chlorine) → CCC1(Cl)CCN(Br)C1 + Cl (hydrogen chloride),chlorination of a saturated carbon,-1.368
CCC1CCN(Br)C1 + C (methane) → CC (ethane) + CC1CCN(Br)C1,exchange of groups with methane,0.127